Relaxed molecules, calculated positions (Å). Atoms in the order of the SMILES, hydrogens last

19
C7H11Cl
Cl -0.94 0.46 2.77
C -0.57 -0.63 1.41
C 0.49 -1.71 1.61
C 0.90 -1.46 0.14
C 0.23 -0.07 0.23
C -0.50 0.50 -0.94
C -0.80 1.97 -0.98
C 0.23 1.38 -1.91
H -1.52 -1.04 1.08
H 0.16 -2.70 1.91
H 1.26 -1.36 2.30
H 0.35 -2.11 -0.54
H 1.96 -1.49 -0.11
H 0.95 0.66 0.61
H -1.25 -0.16 -1.37
H -0.46 2.57 -0.15
H -1.74 2.28 -1.41
H 1.27 1.59 -1.70
H -0.01 1.31 -2.95

Bonds of each atom but hydrogen, with their lengths:
Cl1: C2 1.78
C2: Cl1 1.78, C3 1.53, C5 1.53, H9 1.09
C3: C2 1.53, C4 1.55, H10 1.09, H11 1.09
C4: C3 1.55, C5 1.55, H12 1.09, H13 1.09
C5: C2 1.53, C4 1.55, C6 1.49, H14 1.09
C6: C5 1.49, C7 1.50, C8 1.50, H15 1.09
C7: C6 1.50, C8 1.51, H16 1.08, H17 1.08
C8: C6 1.50, C7 1.51, H18 1.08, H19 1.07

SMILES: Cl[C@@H]1CC[C@H]1C1CC1


23
C7H11NO3S
C 2.56 2.03 -0.60
C 1.41 1.49 -0.17
C 1.30 0.45 0.88
O 0.51 -0.62 0.37
C 0.37 -1.66 1.25
C -0.75 -2.37 1.37
C -2.06 -2.16 0.70
N -2.31 -0.95 0.14
O -2.87 -3.07 0.67
S -0.13 2.17 -0.79
C -0.35 1.02 -2.16
O -1.17 1.85 0.22
H 3.51 1.65 -0.25
H 2.57 2.86 -1.29
H 2.29 0.09 1.16
H 0.81 0.87 1.76
H 1.27 -1.91 1.81
H -0.73 -3.23 2.01
H -1.75 -0.13 0.33
H -3.26 -0.81 -0.16
H -0.39 0.00 -1.77
H 0.48 1.16 -2.85
H -1.29 1.29 -2.63

Bonds of each atom but hydrogen, with their lengths:
C1: C2 1.34, H13 1.08, H14 1.08
C2: C1 1.34, C3 1.48, S10 1.79
C3: C2 1.48, O4 1.42, H15 1.09, H16 1.09
O4: C3 1.42, C5 1.37
C5: O4 1.37, C6 1.33, H17 1.09
C6: C5 1.33, C7 1.49, H18 1.07
C7: C6 1.49, N8 1.36, O9 1.22
N8: C7 1.36, H19 1.01, H20 1.01
O9: C7 1.22
S10: C2 1.79, C11 1.80, O12 1.48
C11: S10 1.80, H21 1.09, H22 1.09, H23 1.09
O12: S10 1.48

Double bonds: C1=C2, C5=C6, C7=O9, S10=O12

SMILES: C=C(CO/C=C\C(N)=O)[S@@](C)=O


17
C5H10OSi
C 1.18 1.47 1.87
O -0.23 1.54 1.85
C -0.77 1.21 0.60
C -0.68 -0.23 0.28
C -0.37 -1.45 0.55
C -0.98 -1.23 -0.83
Si 0.09 -1.30 -2.35
H 1.61 2.15 1.14
H 1.49 1.77 2.87
H 1.53 0.46 1.67
H -1.82 1.50 0.61
H -0.28 1.78 -0.20
H 0.03 -2.19 1.22
H -2.02 -1.51 -0.96
H 1.44 -0.80 -1.99
H -0.45 -0.47 -3.45
H 0.23 -2.68 -2.87

Bonds of each atom but hydrogen, with their lengths:
C1: O2 1.41, H8 1.09, H9 1.09, H10 1.09
O2: C1 1.41, C3 1.40
C3: O2 1.40, C4 1.48, H11 1.09, H12 1.10
C4: C3 1.48, C5 1.29, C6 1.52
C5: C4 1.29, C6 1.52, H13 1.08
C6: C4 1.52, C5 1.52, Si7 1.86, H14 1.08
Si7: C6 1.86, H15 1.48, H16 1.48, H17 1.48

Double bond: C4=C5

SMILES: COCC1=C[C@@H]1[SiH3]